A relaxed molecule: calculated positions (Å); atoms in the order of the SMILES, hydrogens last

O=[N+]([O-])[C@H]1O[C@@H]1C1CCC1

19
O=[N+]([O-])[C@H]1O[C@@H]1C1CCC1
O 2.477 -0.356 -2.927
N 1.298 -0.652 -2.960
O 0.630 -0.858 -3.963
C 0.558 -0.745 -1.675
O 1.327 -1.055 -0.564
C 0.806 0.285 -0.670
C -0.236 0.683 0.321
C 0.181 0.760 1.810
C -1.216 0.213 2.172
C -1.330 -0.327 0.730
H -0.386 -1.249 -1.823
H 1.580 1.006 -0.910
H -0.680 1.627 0.001
H 0.958 0.026 2.022
H 0.479 1.728 2.204
H -1.283 -0.502 2.987
H -1.923 1.023 2.347
H -2.292 -0.263 0.227
H -0.948 -1.346 0.667

Double bond: O1=N2